Computed geometry (gas phase, Å, at the energy minimum)

C#C/C=N/CCO, C5H7NO:

Rotational constants (GHz): 7.248, 1.223, 1.109

14
C#C/C=N/CCO
C -1.3593 -0.8936 3.2892
C -1.0671 -0.3758 2.2398
C -0.7156 0.3092 1.0318
N -0.6336 -0.3043 -0.0811
C -0.2430 0.4921 -1.2283
C 1.0439 -0.0717 -1.8033
O 2.1170 0.0289 -0.8869
H -1.6198 -1.3694 4.2019
H -0.5271 1.3819 1.1204
H -0.1019 1.5480 -0.9708
H -1.0295 0.4099 -1.9804
H 1.3337 0.5042 -2.6796
H 0.8820 -1.1087 -2.1053
H 1.9202 -0.5508 -0.1476

C#C/C=N/CCOC, C6H9NO:

Rotational constants (GHz): 4.113, 0.956, 0.817

17
C#C/C=N/CCOC
C 3.3784 -2.3591 0.7278
C 2.3002 -1.8380 0.8732
C 0.9845 -1.2929 1.0311
N 0.8024 -0.0497 1.2313
C -0.5777 0.3824 1.3379
C -0.9625 1.1708 0.1064
O -1.0404 0.2771 -0.9792
C -1.2788 0.9549 -2.1903
H 4.3379 -2.7951 0.6011
H 0.1560 -2.0021 0.9663
H -1.2724 -0.4576 1.4532
H -0.6625 1.0325 2.2088
H -1.9304 1.6609 0.2652
H -0.2101 1.9429 -0.0882
H -1.3379 0.2078 -2.9760
H -2.2197 1.5129 -2.1528
H -0.4670 1.6524 -2.4159

C#C/C=N\CF, C4H4FN:

Rotational constants (GHz): 9.849, 1.983, 1.668

10
C#C/C=N\CF
C -1.9408 -0.8299 -0.7480
C -1.0669 0.0029 -0.7752
C -0.0102 0.9756 -0.7854
N 1.0123 0.9487 -0.0237
C 1.1110 -0.1313 0.9125
F 2.2703 0.0155 1.6296
H -2.7128 -1.5593 -0.7297
H -0.0936 1.7891 -1.4961
H 1.1534 -1.0934 0.3999
H 0.2773 -0.1177 1.6161